## Conformers (computed, isolated molecules, atoms numbered as in the SMILES, hydrogens last, ±0.004 eV)

### CC(=O)OC(CS(C)(=O)=O)OC(C)=O

| conformer | shape | energy above the lowest (eV) |
| --- | --- | --- |
| 1 | C1-C2-O4-C5 -175°; C2-O4-C5-C6 154°; O4-C5-C6-S7 -86°; C5-C6-S7-C8 -76°; O4-C5-O11-C12 161° | 0.000 |
| 2 | C1-C2-O4-C5 -175°; C2-O4-C5-C6 75°; O4-C5-C6-S7 36°; C5-C6-S7-C8 49°; O4-C5-O11-C12 80° | 0.034 |
| 3 | C1-C2-O4-C5 170°; C2-O4-C5-C6 92°; O4-C5-C6-S7 180°; C5-C6-S7-C8 -85°; O4-C5-O11-C12 78° | 0.035 |
| 4 | C1-C2-O4-C5 175°; C2-O4-C5-C6 -159°; O4-C5-C6-S7 61°; C5-C6-S7-C8 152°; O4-C5-O11-C12 -158° | 0.071 |
| 5 | C1-C2-O4-C5 173°; C2-O4-C5-C6 -73°; O4-C5-C6-S7 -36°; C5-C6-S7-C8 -50°; O4-C5-O11-C12 -155° | 0.084 |

### CC(C)[C@@H]1C[C@@H]1c1ccc([N+](=O)[O-])cc1

| conformer | shape | energy above the lowest (eV) |
| --- | --- | --- |
| 1 | C1-C2-C4-C5 154°; C5-C6-C7-C8 -175°; C9-C10-N11-O12 -180° | 0.000 |
| 2 | C1-C2-C4-C5 13°; C5-C6-C7-C8 39°; C9-C10-N11-O12 2° | 0.122 |
| 3 | C1-C2-C4-C5 158°; C5-C6-C7-C8 25°; C9-C10-N11-O12 -178° | 0.145 |

### CC(C)[C@@H]1C[C@H]1c1ccc([N+](=O)[O-])cc1

| conformer | shape | energy above the lowest (eV) |
| --- | --- | --- |
| 1 | C1-C2-C4-C5 152°; C5-C6-C7-C8 33°; C9-C10-N11-O12 0° | 0.000 |
| 2 | C1-C2-C4-C5 153°; C5-C6-C7-C8 127°; C9-C10-N11-O12 1° | 0.059 |
| 3 | C1-C2-C4-C5 25°; C5-C6-C7-C8 -152°; C9-C10-N11-O12 180° | 0.063 |
| 4 | C1-C2-C4-C5 -94°; C5-C6-C7-C8 -150°; C9-C10-N11-O12 -179° | 0.071 |
| 5 | C1-C2-C4-C5 29°; C5-C6-C7-C8 -46°; C9-C10-N11-O12 -180° | 0.119 |